Geometry of phenyl azide ([N-]=[N+]=Nc1ccccc1), C6H5N3, calculated (gas phase, Å, at the energy minimum):

14
C6H5N3
N 0.5650 -2.7728 2.6939
N -0.0935 -2.2144 1.9602
N -0.9112 -1.6890 1.1990
C -0.4198 -0.6162 0.4068
C 0.8934 -0.1563 0.4632
C 1.2823 0.9008 -0.3516
C 0.3720 1.4979 -1.2155
C -0.9379 1.0302 -1.2636
C -1.3380 -0.0244 -0.4560
H 1.6081 -0.6167 1.1324
H 2.3021 1.2553 -0.3075
H 0.6803 2.3181 -1.8470
H -1.6522 1.4875 -1.9329
H -2.3505 -0.3999 -0.4815

Rotational constants (GHz): 4.844, 1.111, 0.904